# Geometry (computed, gas phase, Å, at the energy minimum)

## O=C(N[C@H](c1ccccc1)c1cccnc1)[C@H]1Cc2cn[nH]c2C1, C19H18N4O

42
C19H18N4O
C -0.404 2.779 -1.953
C -0.322 4.160 -1.845
C -1.949 0.338 -0.337
H 2.083 1.918 0.171
H -1.656 1.091 0.384
C 1.631 -1.500 -0.683
H -4.517 -1.668 -1.223
C 0.080 -2.260 1.945
N 1.136 -0.259 -0.390
H -3.920 0.042 0.478
H 0.781 -4.146 1.198
H -0.064 -3.195 -0.024
C 0.618 4.741 -0.998
N -0.938 -1.086 3.552
H -1.977 -2.446 2.449
C 0.589 -3.131 0.847
C 1.930 -2.393 0.511
H 2.878 -0.706 1.562
H -0.835 -1.371 -3.024
H 0.680 5.816 -0.910
H 0.789 0.170 -2.355
H 2.214 4.369 0.385
H 3.019 -2.243 2.400
O 1.765 -1.904 -1.824
C 2.347 -1.627 1.800
C -1.503 -1.030 -2.241
H -1.144 2.334 -2.606
H 0.842 -0.121 0.567
C -3.540 -1.201 -1.235
C -3.206 -0.243 -0.282
C 1.477 3.928 -0.271
H 2.689 -3.095 0.177
C 1.024 -1.427 2.485
H -0.994 4.783 -2.418
C 0.357 0.452 -1.394
C -1.069 -0.059 -1.342
C 0.342 -0.713 3.490
N -2.712 -1.598 -2.203
C 1.399 2.542 -0.386
C 0.456 1.954 -1.224
N -1.072 -2.042 2.602
H 0.695 0.047 4.165

Rotational constants (GHz): 0.315, 0.207, 0.178

## O=C(N[C@H](c1ccccc1)c1cccnc1)[C@@H]1Cc2cn[nH]c2C1, C19H18N4O

42
C19H18N4O
C 1.881 -2.998 1.099
H -2.662 0.114 4.756
C -1.318 2.208 1.901
C -2.818 1.911 3.590
H 2.278 -0.036 -3.591
C 1.766 1.347 -0.579
C 1.704 1.478 -2.093
H -0.720 -0.732 3.441
N -1.858 -0.834 -3.149
C -0.399 -2.998 0.326
N -0.572 -1.244 -3.045
H -1.426 -1.120 0.419
H 0.600 2.652 -3.569
H -0.227 1.015 -0.544
C -1.809 0.495 -3.038
C -0.483 0.933 -2.846
H -0.962 2.843 1.100
H 2.636 -1.099 1.774
H 2.200 -0.676 -1.947
H -3.668 2.299 4.136
H -2.726 1.056 -3.093
C -0.496 -1.643 0.612
H -0.376 -2.227 -3.058
H 0.000 2.866 -1.932
C 1.728 0.013 -2.649
N 0.564 1.203 0.057
C -2.256 0.687 3.936
C 0.791 -3.680 0.571
H 0.865 -4.736 0.354
C 0.398 2.131 -2.631
C -1.174 0.222 3.206
H 2.808 -3.521 1.288
C 0.594 -0.953 1.147
O 2.832 1.305 0.010
C 0.268 -0.213 -2.853
H 2.597 2.023 -2.386
N -2.365 2.669 2.592
C 0.525 0.547 1.358
C -0.683 0.993 2.154
H 1.431 0.863 1.876
C 1.783 -1.638 1.384
H -1.252 -3.522 -0.083

Rotational constants (GHz): 0.312, 0.211, 0.181

## O=C(N[C@]1(B(O)O)C[C@H]1F)c1ccc2ccccc2c1, C14H13BFNO3

33
C14H13BFNO3
C 1.238 2.832 -0.761
C 2.491 3.301 -0.045
C -1.947 -4.025 1.572
H -3.495 -1.810 1.555
H -1.327 -6.041 1.859
H 3.164 3.896 -0.644
C 1.181 3.899 0.297
C -0.309 -2.531 0.548
H 2.948 2.645 0.682
N 0.762 1.532 -0.348
C -2.507 -1.647 1.144
O -0.181 3.091 -2.884
H 1.752 4.232 -3.761
C -1.600 -2.736 1.098
H 0.697 3.666 1.234
H -2.841 0.416 0.683
H 1.019 -1.113 -0.368
H 1.576 -3.459 0.051
H -0.843 2.736 -2.268
C -2.151 -0.415 0.671
H -2.932 -4.179 1.992
C 0.041 -1.242 0.080
O 2.021 3.923 -2.893
C -0.853 -0.200 0.146
H 0.927 -5.683 0.887
F 0.937 5.178 -0.107
O -1.429 1.920 -0.753
C -1.052 -5.061 1.497
C 0.595 -3.620 0.478
B 0.995 3.296 -2.256
H 1.431 0.887 0.031
C -0.539 1.170 -0.358
C 0.232 -4.857 0.943

Rotational constants (GHz): 0.895, 0.144, 0.139

## O=C(N[C@]1(B(O)O)C[C@@H]1F)c1ccc2ccccc2c1, C14H13BFNO3

33
C14H13BFNO3
C 2.158 -0.718 -1.557
O -2.608 3.181 1.266
C -3.045 1.224 -0.370
H -4.970 0.329 0.411
H -4.740 3.956 0.468
H 5.899 -2.865 0.052
H 5.137 -2.614 2.399
C 1.304 -0.442 1.085
H 2.500 -0.809 -2.580
C 0.524 0.034 0.059
H 0.389 0.308 -2.099
H 4.531 -1.992 -1.799
C 2.968 -1.236 -0.516
C 4.527 -2.227 1.595
H 3.001 -1.488 2.894
C 4.961 -2.370 0.258
C 0.966 -0.103 -1.282
N -1.690 0.775 -0.551
H -1.904 2.567 1.550
O -4.559 3.169 -0.051
B -3.375 2.598 0.326
C 2.532 -1.092 0.826
C -0.771 0.679 0.431
C -3.946 0.785 -1.491
O -0.968 1.090 1.574
H 0.961 -0.315 2.103
F -3.340 0.060 -2.489
C 4.200 -1.885 -0.774
H -4.687 1.464 -1.879
C -4.099 0.111 -0.186
H -1.495 0.321 -1.427
H -3.702 -0.892 -0.119
C 3.340 -1.602 1.873

Rotational constants (GHz): 0.890, 0.150, 0.136

## O=C(N[C@]1(B(O)O)C[C@H]2[C@@H](C1)O[C@](F)(Cl)[C@H]2Br)c1ccccc1, C14H15BBrClFNO4

38
C14H15BBrClFNO4
H -1.440 -0.738 1.672
H 1.432 0.803 4.414
C 1.794 -1.441 0.955
H -1.681 1.867 -4.072
H 2.564 -1.509 1.722
H -0.383 -1.529 2.839
O 2.200 1.520 2.268
C -2.008 4.217 -1.651
H -1.397 3.948 0.401
C 0.043 -2.716 -1.314
C -1.457 3.516 -0.588
H -0.710 0.621 -2.209
H -2.380 5.220 -1.500
O 0.993 0.213 3.797
H 2.298 -1.145 0.036
C -0.398 -2.520 0.967
C 1.095 -2.814 0.819
C 1.116 -3.488 -0.544
H 0.782 -4.517 -0.458
C -0.968 2.223 -0.777
H 0.392 0.020 -0.718
N 0.374 0.434 0.197
H -2.522 4.169 -3.737
C -1.051 1.633 -2.039
O -0.861 -2.279 -0.399
F 0.582 -1.627 -1.961
C -0.405 1.522 0.415
Br 2.816 -3.570 -1.438
H 1.441 -3.506 1.583
H 2.281 1.730 1.337
B 1.265 0.554 2.508
Cl -0.739 -3.682 -2.574
C -2.086 3.627 -2.909
O -0.608 1.921 1.558
H -0.982 -3.352 1.359
C -0.492 -1.258 1.787
C -1.611 2.334 -3.100
C 0.711 -0.398 1.355

Rotational constants (GHz): 0.271, 0.142, 0.110

## O=C(N[C@]1(Br)CNCN1)[C@H]1CCNCOCC1, C10H19BrN4O2

36
C10H19BrN4O2
H -0.692 0.549 -3.096
H 2.516 1.824 3.158
Br 2.373 -1.497 -2.986
H -0.801 2.091 1.164
C -0.434 1.017 4.153
H -2.259 -0.451 1.923
O -0.910 0.001 3.313
C 0.367 -1.303 -2.605
C 0.405 0.343 0.801
H 0.565 0.108 -4.248
N -0.280 -2.533 -2.916
H -2.457 1.169 2.602
C 1.628 1.250 2.890
C -0.718 -2.405 -4.317
H 0.685 2.697 4.022
H -1.602 0.887 0.168
H -1.502 -3.122 -4.540
N -1.193 -1.043 -4.405
H 1.739 0.257 3.340
H 0.067 0.475 4.963
C -0.223 -0.281 -3.613
H -2.091 -1.000 -3.940
O 1.008 1.123 -1.398
H 0.384 -0.657 1.243
H 0.118 -2.541 -5.010
C 1.586 1.129 1.373
H -1.262 1.604 4.565
C 0.601 0.218 -0.696
C -0.961 1.024 1.044
H 2.515 0.655 1.043
H 0.321 -3.329 -2.748
N 0.212 -0.984 -1.233
C -1.722 0.444 2.238
H 0.008 -1.754 -0.618
H 1.570 2.125 0.930
N 0.441 1.912 3.438

Rotational constants (GHz): 0.751, 0.172, 0.154